Computed bond dissociation enthalpy by substituent (isolated molecules, 298.15 K, ±2 kJ/mol):

substituent: molecule; product; bond dissociation enthalpy (kJ/mol)
bromo: CC(=O)OCC(Br)CO; [CH2]OC(C)=O + OC[CH]Br; 384
H: CC(=O)OCCCO; [CH2]OC(C)=O + [CH2]CO; 388
methyl: CC(=O)OCC(C)CO; [CH2]OC(C)=O + C[CH]CO; 383
2-furyl: CC(=O)OCC(CO)c1ccco1; [CH2]OC(C)=O + OC[CH]c1ccco1; 320
isopropyl: CC(=O)OCC(CO)C(C)C; [CH2]OC(C)=O + CC(C)[CH]CO; 378
cyano: CC(=O)OCC(C#N)CO; [CH2]OC(C)=O + N#C[CH]CO; 355

nitro: CS(=O)(=O)C1CCN([N+](=O)[O-])CC1; CS(=O)(=O)C1[CH]CN([N+](=O)[O-])CC1 + [H]; 419
aminomethyl: CS(=O)(=O)C1CCN(CN)CC1; CS(=O)(=O)C1[CH]CN(CN)CC1 + [H]; 420
dimethylamino: CN(C)N1CCC(S(C)(=O)=O)CC1; CN(C)N1C[CH]C(S(C)(=O)=O)CC1 + [H]; 421
acetamido: CC(=O)NN1CCC(S(C)(=O)=O)CC1; CC(=O)NN1C[CH]C(S(C)(=O)=O)CC1 + [H]; 421
cyano: CS(=O)(=O)C1CCN(C#N)CC1; CS(=O)(=O)C1[CH]CN(C#N)CC1 + [H]; 421
fluoro: CS(=O)(=O)C1CCN(F)CC1; CS(=O)(=O)C1[CH]CN(F)CC1 + [H]; 424
ethyl: CCN1CCC(S(C)(=O)=O)CC1; CCN1C[CH]C(S(C)(=O)=O)CC1 + [H]; 419
ethynyl: C#CN1CCC(S(C)(=O)=O)CC1; C#CN1C[CH]C(S(C)(=O)=O)CC1 + [H]; 420
vinyl: C=CN1CCC(S(C)(=O)=O)CC1; C=CN1C[CH]C(S(C)(=O)=O)CC1 + [H]; 421
carbamoyl: CS(=O)(=O)C1CCN(C(N)=O)CC1; CS(=O)(=O)C1[CH]CN(C(N)=O)CC1 + [H]; 420
bromo: CS(=O)(=O)C1CCN(Br)CC1; CS(=O)(=O)C1[CH]CN(Br)CC1 + [H]; 420
methylthio: CSN1CCC(S(C)(=O)=O)CC1; CSN1C[CH]C(S(C)(=O)=O)CC1 + [H]; 415